Computed proton affinities (gas phase, 298.15 K, ±0.02 eV)

N#CCOC(=O)NCC(F)(F)F

ion formed: atom | proton affinity (eV)
- N#CCOC(=[OH+])NCC(F)(F)F: O | 8.189

OCCC(O)CCO

- OCCC([OH2+])CCO: O | 9.444